**Computed reaction thermochemistry (isolated molecules, 298.15 K, from a machine-learned potential, ±0.5 kcal/mol)**

| reaction | type | reaction enthalpy (kcal/mol) |
| --- | --- | --- |
| CSC(Cl)Cl + O (water) -> CSC(O)Cl + Cl (hydrogen chloride) | exchange of chlorine for hydroxyl | -2.0 |
| ClC(Cl)Br + ClCl (chlorine) -> ClC(Cl)(Cl)Br + Cl (hydrogen chloride) | chlorination of a saturated carbon | -20.1 |
| ClC(Cl)C1CC1 + O (water) -> OC(Cl)C1CC1 + Cl (hydrogen chloride) | exchange of chlorine for hydroxyl | -0.5 |
| ClC(Cl)C1CCC1 -> ClC=C1CCC1 + Cl (hydrogen chloride) | loss of hydrogen chloride | 14.2 |
| ClC(Cl)C1CO1 -> ClC=C1CO1 + Cl (hydrogen chloride) | loss of hydrogen chloride | 21.0 |
| ClC(Cl)Cl (chloroform) + O (water) -> OC(Cl)Cl + Cl (hydrogen chloride) | exchange of chlorine for hydroxyl | -5.6 |
| ClCC(Cl)Cl -> ClC=CCl + Cl (hydrogen chloride) | loss of hydrogen chloride | 13.2 |
| FC(F)(F)C(Cl)Cl + O (water) -> OC(Cl)C(F)(F)F + Cl (hydrogen chloride) | exchange of chlorine for hydroxyl | -3.1 |
| FC(F)C(Cl)Cl + ClCl (chlorine) -> FC(F)(Cl)C(Cl)Cl + Cl (hydrogen chloride) | chlorination of a saturated carbon | -27.0 |
| O=CC(Cl)Cl + NO (hydroxylamine) -> ON=CC(Cl)Cl + O (water) | oxime formation | -14.3 |
| O=[N+]([O-])C(Cl)Cl + O (water) -> O=[N+]([O-])C(O)Cl + Cl (hydrogen chloride) | exchange of chlorine for hydroxyl | -8.9 |
| SC(Cl)Cl + ClCl (chlorine) -> SC(Cl)(Cl)Cl + Cl (hydrogen chloride) | chlorination of a saturated carbon | -21.4 |